Calculated interaction energies (gas phase, molecules kept rigid in the shapes that they have in contact, zero with the same shapes far apart, ±0.4 kJ/mol)

C[C@@H](Br)C=O and chloromethane, CCl, C···Cl

distance (Å): energy (kJ/mol)
3.00: -9.0
3.20: -16.0
3.40: -17.6
3.60: -16.7
3.80: -14.8
4.10: -11.7
4.40: -9.1
4.90: -5.9
5.40: -3.9
6.40: -2.0
7.40: -1.1
9.40: -0.5

OC[C@@H]([SiH3])Cl and fluorobenzene, Fc1ccccc1, Si···C

3.24: -9.8
3.44: -18.4
3.64: -20.4
3.84: -19.2
4.04: -16.9
4.34: -13.0
4.64: -9.7
5.14: -5.9
5.64: -3.7
6.64: -1.7
7.64: -0.9
9.64: -0.3

CCCCl and bromomethane, CBr, C···Br

3.46: -7.9
3.66: -13.6
3.86: -14.9
4.06: -14.1
4.26: -12.5
4.56: -9.8
4.86: -7.5
5.36: -4.8
5.86: -3.1
6.86: -1.5
7.86: -0.8
9.86: -0.3

hydrogen sulfide, S and toluene, Cc1ccccc1, S···C

3.19: -7.2
3.39: -13.1
3.59: -14.5
3.79: -13.7
3.99: -12.1
4.29: -9.4
4.59: -7.0
5.09: -4.2
5.59: -2.6
6.59: -1.0
7.59: -0.5
9.59: -0.1

hydrogen bromide, Br and neopentane, CC(C)(C)C, Br···C

3.74: -3.1
3.94: -6.1
4.14: -6.8
4.34: -6.4
4.54: -5.6
4.84: -4.2
5.14: -3.1
5.64: -1.8
6.14: -1.1
7.14: -0.4
8.14: -0.2
10.14: 0.0

C[S@@](=O)CP and ammonia, N, S···N

3.23: -15.2
3.43: -26.5
3.63: -29.1
3.83: -27.7
4.03: -24.6
4.33: -19.3
4.63: -14.7
5.13: -9.2
5.63: -5.8
6.63: -2.7
7.63: -1.4
9.63: -0.6